Geometry and vibrations, calculated (isolated molecules, Å, at the energy minimum)

**C=CC(=O)C(=O)C(C)(C)C, C8H12O2**

22
C=CC(=O)C(=O)C(C)(C)C C8H12O2
C -3.315 -0.722 1.938
C -2.003 -0.886 1.759
C -1.357 -0.384 0.523
O -1.970 0.132 -0.388
C 0.170 -0.593 0.436
O 0.651 -1.434 1.165
C 0.992 0.216 -0.555
C 0.649 -0.240 -1.980
C 2.470 -0.038 -0.283
C 0.683 1.708 -0.390
H -3.808 -1.066 2.835
H -3.911 -0.235 1.178
H -1.373 -1.368 2.491
H 0.849 -1.305 -2.104
H 1.279 0.304 -2.683
H -0.393 -0.046 -2.221
H 2.714 -1.093 -0.389
H 3.068 0.533 -0.992
H 2.744 0.267 0.726
H -0.352 1.933 -0.635
H 0.885 2.040 0.629
H 1.327 2.278 -1.059

Vibrational wavenumbers, cm⁻¹: 21, 74, 86, 163, 181, 227, 247, 259, 282, 310, 334, 358, 362, 407, 426, 536, 607, 650, 729, 827, 844, 938, 959, 961, 971, 996, 1023, 1049, 1059, 1079, 1203, 1242, 1264, 1309, 1332, 1396, 1404, 1429, 1444, 1484, 1492, 1498, 1509, 1511, 1532, 1657, 1736, 1746, 3035, 3037, 3043, 3105, 3107, 3119, 3133, 3144, 3150, 3154, 3223, 3255
Zero-point energy: 482 kJ/mol
Entropy at 298.15 K (vibrations below 60 cm^-1 counted as 60): 435.8 J/(mol K)
Rotational constants (GHz): 2.458, 0.883, 0.767

**C=CC(=O)C(=O)C(C)=O, C6H6O3**

15
C=CC(=O)C(=O)C(C)=O C6H6O3
C -1.933 -1.424 1.287
C -2.203 -0.216 0.785
C -1.261 0.527 -0.060
O -1.491 1.630 -0.512
C 0.070 -0.095 -0.481
O 0.141 -1.131 -1.098
C 1.320 0.707 -0.104
C 2.505 0.585 -1.006
O 1.288 1.330 0.931
H -2.645 -1.935 1.918
H -1.003 -1.932 1.076
H -3.134 0.296 0.986
H 3.360 1.080 -0.556
H 2.717 -0.465 -1.197
H 2.269 1.044 -1.967

Vibrational wavenumbers, cm⁻¹: 30, 51, 114, 120, 149, 175, 251, 295, 405, 420, 449, 566, 579, 642, 731, 805, 906, 981, 987, 1016, 1042, 1074, 1247, 1306, 1349, 1402, 1454, 1471, 1473, 1663, 1727, 1760, 1773, 3052, 3127, 3163, 3175, 3192, 3257
Zero-point energy: 283 kJ/mol
Entropy at 298.15 K (vibrations below 60 cm^-1 counted as 60): 410.2 J/(mol K)
Rotational constants (GHz): 2.709, 1.182, 1.063